Calculated conformers of COCC(=O)/C=C/[C@H](O)Br (gas phase, atoms numbered as in the SMILES, hydrogens last, machine-learned potential, ±0.4 kJ/mol):

conformer	shape	ΔE (kJ/mol)
1	C1-O2-C3-C4 72°; O2-C3-C4-O5 -153°; C3-C4-C6-C7 -175°; C6-C7-C8-O9 3°; C7-C8-O9-H19 178°	0.00
2	C1-O2-C3-C4 -180°; O2-C3-C4-O5 -172°; C3-C4-C6-C7 -179°; C6-C7-C8-O9 4°; C7-C8-O9-H19 178°	0.90
3	C1-O2-C3-C4 -66°; O2-C3-C4-O5 141°; C3-C4-C6-C7 -5°; C6-C7-C8-O9 3°; C7-C8-O9-H19 178°	1.58
4	C1-O2-C3-C4 -74°; O2-C3-C4-O5 1°; C3-C4-C6-C7 -179°; C6-C7-C8-O9 3°; C7-C8-O9-H19 179°	2.54
5	C1-O2-C3-C4 75°; O2-C3-C4-O5 -4°; C3-C4-C6-C7 -178°; C6-C7-C8-O9 4°; C7-C8-O9-H19 179°	2.94